## Isomers, calculated (gas phase, 298.15 K)

### C16H16S (±3 kJ/mol)

isomer: relative enthalpy (kJ/mol)
C1=C(c2cccs2)[C@@H](Cc2ccccc2)CC1: 0
C1=C[C@@H](c2cccs2)[C@H](c2ccccc2)CC1: 8
Cc1ccc(/C(=C\c2cccs2)C2CC2)cc1: 94
C(/Cc1ccccc1)=C(/c1cccs1)C1CC1: 109

### C7H11F3 (±1.9 kJ/mol)

C[C@@H]1CC[C@@H](C(F)(F)F)C1: 0
C=CCC[C@@H](C)C(F)(F)F: 68
CC[C@@H]1CC[C@H]1C(F)(F)F: 77

### C12H14N4O4S (±4 kJ/mol)

CCCC(=O)[C@@]1(C=O)CS[C@H](C(=O)Nc2cnncn2)O1: 0
COC#CSc1ccc(C(=O)[C@@H](OCCN)C(N)=O)nn1: 247
Cc1c(S(=O)(=O)[C@@H](NN)[N+](=O)[O-])ccc2cccc(N)c12: 249

### C3H5NO2 (±1.2 kJ/mol)

O=C(O)N1CC1: 0
C/[N+]([O-])=C/C=O: 165